Bond lengths and angles (calculated, gas phase, atoms numbered as in the SMILES, hydrogens last)

C(=C\[C@H]1CCNCS1)/c1cccnc1:

bond,length (Å)
C1=C2,1.337
C2-C3,1.492
C3-C4,1.528
C4-C5,1.527
C5-N6,1.458
N6-C7,1.437
C7-S8,1.831
C1-C9,1.465
C9:C10,1.397
C10:C11,1.384
C11:C12,1.392
C12:N13,1.334
N13:C14,1.333
S8-C3,1.826
C14:C9,1.397

angle,value (degrees)
C2-C1-C9,126.1
C1-C2-C3,123.6
C2-C3-C4,111.7
C2-C3-S8,107.6
C4-C3-S8,110.7
C3-C4-C5,113.2
C4-C5-N6,115.1
C5-N6-C7,112.5
N6-C7-S8,115.5
C7-S8-C3,97.0
C1-C9-C10,124.0
C1-C9-C14,119.1
C10-C9-C14,116.9
C9-C10-C11,119.1

C#C[C@]1(Br)CSC[C@]1(Br)O[C@H](N)OC(F)(F)F:

bond,length (Å)
C1#C2,1.204
C2-C3,1.448
C3-Br4,1.960
C3-C5,1.531
C5-S6,1.823
S6-C7,1.821
C7-C8,1.519
C8-Br9,1.962
C8-O10,1.396
O10-C11,1.401
C11-N12,1.412
C11-O13,1.433
O13-C14,1.349
C14-F15,1.327
C14-F16,1.338
C14-F17,1.322
C8-C3,1.551

angle,value (degrees)
C1-C2-C3,178.8
C2-C3-Br4,108.4
C2-C3-C5,113.0
C2-C3-C8,113.6
Br4-C3-C5,108.3
Br4-C3-C8,109.9
C5-C3-C8,103.5
C3-C5-S6,106.9
C5-S6-C7,94.3
S6-C7-C8,105.0
C7-C8-Br9,110.3
C7-C8-O10,114.2
C7-C8-C3,106.6
Br9-C8-O10,110.2